Calculated interaction energies (gas phase, molecules kept rigid in the shapes that they have in contact, zero with the same shapes far apart, ±0.1 kcal/mol):

CSCC=O and C#C, O···C:

| distance (Å) | energy (kcal/mol) |
| --- | --- |
| 2.84 | -1.9 |
| 3.04 | -3.7 |
| 3.24 | -4.1 |
| 3.44 | -3.9 |
| 3.64 | -3.4 |
| 3.94 | -2.7 |
| 4.24 | -2.0 |
| 4.74 | -1.2 |
| 5.24 | -0.7 |
| 6.24 | -0.3 |
| 7.24 | -0.1 |
| 9.24 | 0.0 |

OC/C=N/O and NC=O, H···O:

| distance (Å) | energy (kcal/mol) |
| --- | --- |
| 1.38 | -2.3 |
| 1.58 | -8.7 |
| 1.78 | -10.0 |
| 1.98 | -9.3 |
| 2.18 | -8.0 |
| 2.48 | -6.0 |
| 2.78 | -4.4 |
| 3.28 | -2.7 |
| 3.78 | -1.7 |
| 4.78 | -0.8 |
| 5.78 | -0.5 |
| 7.78 | -0.2 |

C/C=C/C=C/N and c1ccncc1, H···N:

| distance (Å) | energy (kcal/mol) |
| --- | --- |
| 1.73 | -3.0 |
| 1.93 | -5.9 |
| 2.13 | -6.6 |
| 2.33 | -6.2 |
| 2.53 | -5.5 |
| 2.83 | -4.2 |
| 3.13 | -3.2 |
| 3.63 | -2.0 |
| 4.13 | -1.2 |
| 5.13 | -0.5 |
| 6.13 | -0.3 |
| 8.13 | -0.1 |